**Proton affinities of CC(=O)NC(O)C(C)O (computed, isolated molecules, 298.15 K, ±0.5 kcal/mol)**

| ion formed | atom | proton affinity (kcal/mol) |
| --- | --- | --- |
| CC(=[OH+])NC(O)C(C)O | O | 215.7 |